Calculated geometry (gas phase, Å, at the energy minimum):

CC(C)(CN)n1cc2c(CSc3ccsc3)ncnc2n1, C14H17N5S2:

Rotational constants (GHz): 0.377, 0.222, 0.194

38
CC(C)(CN)n1cc2c(CSc3ccsc3)ncnc2n1
C 1.630 -0.037 3.613
C 0.810 0.640 2.524
C 1.392 1.996 2.166
C -0.650 0.781 2.977
N -1.506 1.179 1.862
N 0.803 -0.228 1.332
C 1.181 0.088 0.083
C 0.857 -1.020 -0.699
C 0.880 -1.384 -2.062
C 1.407 -0.498 -3.147
S 0.764 1.206 -3.077
C -0.947 0.886 -2.832
C -1.801 0.232 -3.771
C -3.081 0.125 -3.314
S -3.262 0.831 -1.762
C -1.610 1.261 -1.693
N 0.393 -2.551 -2.425
C -0.105 -3.372 -1.449
N -0.205 -3.150 -0.162
C 0.276 -1.939 0.210
N 0.241 -1.450 1.457
H 1.573 0.551 4.529
H 1.249 -1.037 3.807
H 2.675 -0.111 3.314
H 2.407 1.906 1.781
H 1.432 2.600 3.071
H 0.767 2.510 1.439
H -0.679 1.558 3.742
H -0.957 -0.161 3.437
H -2.368 1.573 2.211
H -1.762 0.355 1.331
H 1.600 1.041 -0.172
H 1.182 -0.957 -4.106
H 2.489 -0.382 -3.057
H -1.468 -0.139 -4.728
H -3.927 -0.319 -3.808
H -1.207 1.739 -0.815
H -0.473 -4.324 -1.808

C[C@H]1C[C@]2(S(=O)(=O)c3cnco3)[C@H]1SCC[C@H]2N, C11H16N2O3S2:

Rotational constants (GHz): 0.704, 0.266, 0.254

34
C[C@H]1C[C@]2(S(=O)(=O)c3cnco3)[C@H]1SCC[C@H]2N
C 1.003 -3.065 -0.418
C 1.631 -1.726 -0.089
C 1.137 -0.509 -0.914
C 0.279 -0.040 0.287
S 0.542 1.687 0.741
O -0.526 2.126 1.589
O 1.912 1.805 1.150
C 0.469 2.628 -0.734
C 1.442 2.988 -1.606
N 0.891 3.811 -2.573
C -0.351 3.908 -2.226
O -0.694 3.226 -1.118
C 1.130 -0.990 1.186
S 0.410 -1.803 2.609
C -1.307 -2.017 2.088
C -1.882 -0.749 1.478
C -1.208 -0.408 0.151
N -1.890 0.606 -0.645
H -0.078 -3.006 -0.535
H 1.415 -3.451 -1.351
H 1.213 -3.784 0.372
H 2.715 -1.838 -0.087
H 1.945 0.182 -1.144
H 0.566 -0.712 -1.819
H 2.485 2.730 -1.587
H -1.131 4.470 -2.707
H 1.961 -0.418 1.596
H -1.837 -2.285 3.001
H -1.395 -2.854 1.394
H -1.794 0.086 2.174
H -2.943 -0.907 1.272
H -1.220 -1.317 -0.454
H -2.140 1.398 -0.064
H -2.750 0.228 -1.017